**Reaction energies, calculated (isolated molecules, 298.15 K, machine-learned potential, ±3 kJ/mol)**

reaction: type | reaction enthalpy (kJ/mol) | Gibbs energy of reaction (kJ/mol) | log10 K
- C=CCCC(C)NC(C)=O + hydrogen chloride (Cl) -> CC(=O)NC(C)CCCCCl: addition of hydrogen chloride to the C=C bond | -68.0 | -20.8 | 3.6
- C=CCCC(C)O + hydrogen ([H][H]) -> CCCCC(C)O: hydrogenation of the C=C bond | -124.4 | -90.2 | 15.8
- C=CCCC(C)OO + hydrogen chloride (Cl) -> CC(CCCCCl)OO: addition of hydrogen chloride to the C=C bond | -60.6 | -14.5 | 2.5
- C=CCCC(C)OS(=O)(=O)O + chlorine (ClCl) -> C=CCCC(CCl)OS(=O)(=O)O + hydrogen chloride (Cl): chlorination of a saturated carbon | -116.8 | -108.5 | 19.0